## Conformers of O=C(O)CCC(=O)/C=C(/O)C(F)(F)F (calculated, isolated molecules, atoms numbered as in the SMILES, hydrogens last, from a machine-learned potential, ±0.1 kcal/mol)

| conformer | shape | ΔE (kcal/mol) |
| --- | --- | --- |
| 1 | O1-C2-O3-H15 -1°; O1-C2-C4-C5 18°; C2-C4-C5-C6 68°; C4-C5-C6-O7 8°; C5-C6-C8-C9 -178° | 0.00 |
| 2 | O1-C2-O3-H15 1°; O1-C2-C4-C5 -16°; C2-C4-C5-C6 -68°; C4-C5-C6-O7 -9°; C5-C6-C8-C9 -175° | 0.00 |
| 3 | O1-C2-O3-H15 0°; O1-C2-C4-C5 0°; C2-C4-C5-C6 180°; C4-C5-C6-O7 -1°; C5-C6-C8-C9 -180° | 0.68 |
| 4 | O1-C2-O3-H15 0°; O1-C2-C4-C5 -112°; C2-C4-C5-C6 -179°; C4-C5-C6-O7 3°; C5-C6-C8-C9 179° | 1.94 |